Tautomeric equilibria (calculated, gas phase, 298.15 K, ±0.02 eV)

tautomer A	tautomer B	ΔH (A to B) (eV)	ΔG (A to B) (eV)
CSc1ccc(O)cc1	CSC1=CCC(=O)C=C1	0.766	0.738
CC(C)(C)C(=O)Cc1ccc(Cl)cc1	CC(C)(C)C(O)=Cc1ccc(Cl)cc1	0.301	0.310